# Proton affinities of CSc1c[nH]c(C)n1, computed (isolated molecules, 298.15 K, ±0.02 eV)

| ion formed | atom | proton affinity (eV) |
| --- | --- | --- |
| CSc1c[nH]c(C)[nH+]1 | N | 10.024 |
| C[SH+]c1c[nH]c(C)n1 | S | 9.036 |